Conformers, calculated (gas phase, atoms numbered as in the SMILES, hydrogens last, ±0.4 kJ/mol)

C[C@@](c1ccc(CO)cc1)([C@H]1CCCc2coc(N)c21)C(F)(F)F

conformer,shape,energy above the lowest (kJ/mol)
1,C1-C2-C3-C4 -7°; C5-C6-C7-O8 -41°; C6-C7-O8-H32 -58°; C1-C2-C11-C12 -71°; O17-C18-N19-H43 21°,0.00
2,C1-C2-C3-C4 -29°; C5-C6-C7-O8 60°; C6-C7-O8-H32 57°; C1-C2-C11-C12 145°; O17-C18-N19-H43 0°,5.95
3,C1-C2-C3-C4 -128°; C5-C6-C7-O8 45°; C6-C7-O8-H32 56°; C1-C2-C11-C12 -176°; O17-C18-N19-H43 -35°,6.72
4,C1-C2-C3-C4 155°; C5-C6-C7-O8 -178°; C6-C7-O8-H32 -177°; C1-C2-C11-C12 143°; O17-C18-N19-H43 122°,8.12
5,C1-C2-C3-C4 176°; C5-C6-C7-O8 179°; C6-C7-O8-H32 179°; C1-C2-C11-C12 -74°; O17-C18-N19-H43 23°,9.20

C[C@@H](c1ccc(CO)cc1)c1cccc2cnccc12

conformer,shape,energy above the lowest (kJ/mol)
1,C1-C2-C3-C4 92°; C5-C6-C7-O8 49°; C6-C7-O8-H29 54°; C1-C2-C11-C12 -13°,0.00
2,C1-C2-C3-C4 -166°; C5-C6-C7-O8 52°; C6-C7-O8-H29 55°; C1-C2-C11-C12 -98°,3.41
3,C1-C2-C3-C4 90°; C5-C6-C7-O8 173°; C6-C7-O8-H29 177°; C1-C2-C11-C12 -12°,3.66
4,C1-C2-C3-C4 -9°; C5-C6-C7-O8 47°; C6-C7-O8-H29 55°; C1-C2-C11-C12 108°,5.14
5,C1-C2-C3-C4 173°; C5-C6-C7-O8 54°; C6-C7-O8-H29 54°; C1-C2-C11-C12 107°,5.25